Conformers (calculated, isolated molecules, atoms numbered as in the SMILES, hydrogens last, machine-learned potential, ±0.4 kJ/mol)

C=C(/C=C\B(O)O)OC(F)(F)F:

{"conformer": "1", "shape": "C1-C2-C3-C4 179°; C3-C4-B5-O6 -97°; C4-B5-O6-H17 -177°; C4-B5-O7-H18 -7°; C1-C2-O8-C9 0°", "energy_above_the_lowest_kj_per_mol": 0.0}
{"conformer": "2", "shape": "C1-C2-C3-C4 179°; C3-C4-B5-O6 -93°; C4-B5-O6-H17 6°; C4-B5-O7-H18 -7°; C1-C2-O8-C9 0°", "energy_above_the_lowest_kj_per_mol": 6.0}
{"conformer": "3", "shape": "C1-C2-C3-C4 -180°; C3-C4-B5-O6 92°; C4-B5-O6-H17 178°; C4-B5-O7-H18 -178°; C1-C2-O8-C9 0°", "energy_above_the_lowest_kj_per_mol": 13.0}

C=C(/C=C/B(O)O)[N+](=O)[O-]:

{"conformer": "1", "shape": "C1-C2-C3-C4 -175°; C3-C4-B5-O6 1°; C4-B5-O6-H15 180°; C4-B5-O7-H16 0°; C1-C2-N8-O9 -143°", "energy_above_the_lowest_kj_per_mol": 0.0}
{"conformer": "2", "shape": "C1-C2-C3-C4 -32°; C3-C4-B5-O6 178°; C4-B5-O6-H15 -1°; C4-B5-O7-H16 179°; C1-C2-N8-O9 -1°", "energy_above_the_lowest_kj_per_mol": 0.9}
{"conformer": "3", "shape": "C1-C2-C3-C4 -29°; C3-C4-B5-O6 -180°; C4-B5-O6-H15 -180°; C4-B5-O7-H16 180°; C1-C2-N8-O9 4°", "energy_above_the_lowest_kj_per_mol": 8.9}
{"conformer": "4", "shape": "C1-C2-C3-C4 174°; C3-C4-B5-O6 178°; C4-B5-O6-H15 -180°; C4-B5-O7-H16 180°; C1-C2-N8-O9 -39°", "energy_above_the_lowest_kj_per_mol": 11.4}

C=C(/C=C\B(O)O)c1ccc(C)cc1:

{"conformer": "1", "shape": "C1-C2-C3-C4 -60°; C3-C4-B5-O6 -178°; C4-B5-O6-H19 179°; C4-B5-O7-H20 5°; C1-C2-C8-C9 -29°", "energy_above_the_lowest_kj_per_mol": 0.0}
{"conformer": "2", "shape": "C1-C2-C3-C4 -164°; C3-C4-B5-O6 -126°; C4-B5-O6-H19 6°; C4-B5-O7-H20 179°; C1-C2-C8-C9 -127°", "energy_above_the_lowest_kj_per_mol": 11.0}
{"conformer": "3", "shape": "C1-C2-C3-C4 -162°; C3-C4-B5-O6 57°; C4-B5-O6-H19 -178°; C4-B5-O7-H20 -177°; C1-C2-C8-C9 48°", "energy_above_the_lowest_kj_per_mol": 21.1}

C=C(/C=C/Br)C(F)F:

{"conformer": "1", "shape": "C1-C2-C3-C4 -180°; C1-C2-C6-F7 121°", "energy_above_the_lowest_kj_per_mol": 0.0}
{"conformer": "2", "shape": "C1-C2-C3-C4 -37°; C1-C2-C6-F7 -121°", "energy_above_the_lowest_kj_per_mol": 6.8}
{"conformer": "3", "shape": "C1-C2-C3-C4 -38°; C1-C2-C6-F7 2°", "energy_above_the_lowest_kj_per_mol": 10.6}